## Conformers, calculated (gas phase, atoms numbered as in the SMILES, hydrogens last, from a machine-learned potential, ±0.4 kJ/mol)

### C=CC/C=C/N[C@H](C=C)C(=C)C

conformer	shape	energy above the lowest (kJ/mol)
1	C1-C2-C3-C4 -117°; C2-C3-C4-C5 -115°; C4-C5-N6-C7 14°; C5-N6-C7-C8 -174°; N6-C7-C8-C9 -138°	0.0
2	C1-C2-C3-C4 10°; C2-C3-C4-C5 -111°; C4-C5-N6-C7 13°; C5-N6-C7-C8 -173°; N6-C7-C8-C9 -138°	0.5
3	C1-C2-C3-C4 -119°; C2-C3-C4-C5 -113°; C4-C5-N6-C7 145°; C5-N6-C7-C8 -177°; N6-C7-C8-C9 -14°	1.2
4	C1-C2-C3-C4 117°; C2-C3-C4-C5 114°; C4-C5-N6-C7 -8°; C5-N6-C7-C8 -72°; N6-C7-C8-C9 -5°	1.3
5	C1-C2-C3-C4 -8°; C2-C3-C4-C5 116°; C4-C5-N6-C7 10°; C5-N6-C7-C8 -171°; N6-C7-C8-C9 126°	2.7

### C=CC/C=C\N[C@H](C=C)C(=C)C

conformer	shape	energy above the lowest (kJ/mol)
1	C1-C2-C3-C4 -119°; C2-C3-C4-C5 70°; C4-C5-N6-C7 -163°; C5-N6-C7-C8 -167°; N6-C7-C8-C9 -109°	0.0
2	C1-C2-C3-C4 0°; C2-C3-C4-C5 79°; C4-C5-N6-C7 -161°; C5-N6-C7-C8 -164°; N6-C7-C8-C9 7°	0.3
3	C1-C2-C3-C4 -121°; C2-C3-C4-C5 69°; C4-C5-N6-C7 -157°; C5-N6-C7-C8 -62°; N6-C7-C8-C9 130°	2.3
4	C1-C2-C3-C4 4°; C2-C3-C4-C5 84°; C4-C5-N6-C7 -169°; C5-N6-C7-C8 -165°; N6-C7-C8-C9 -110°	2.8
5	C1-C2-C3-C4 -118°; C2-C3-C4-C5 -122°; C4-C5-N6-C7 154°; C5-N6-C7-C8 -71°; N6-C7-C8-C9 -4°	5.1

### C=CC/C=C/N[C@H](C=C)C(F)(F)F

conformer	shape	energy above the lowest (kJ/mol)
1	C1-C2-C3-C4 -120°; C2-C3-C4-C5 -120°; C4-C5-N6-C7 -149°; C5-N6-C7-C8 -161°; N6-C7-C8-C9 12°	0.0
2	C1-C2-C3-C4 -118°; C2-C3-C4-C5 -121°; C4-C5-N6-C7 -7°; C5-N6-C7-C8 -77°; N6-C7-C8-C9 1°	0.1
3	C1-C2-C3-C4 10°; C2-C3-C4-C5 -118°; C4-C5-N6-C7 -15°; C5-N6-C7-C8 -72°; N6-C7-C8-C9 119°	0.5
4	C1-C2-C3-C4 -123°; C2-C3-C4-C5 113°; C4-C5-N6-C7 -149°; C5-N6-C7-C8 -160°; N6-C7-C8-C9 13°	3.0
5	C1-C2-C3-C4 -119°; C2-C3-C4-C5 -115°; C4-C5-N6-C7 147°; C5-N6-C7-C8 67°; N6-C7-C8-C9 18°	3.9